Computed positions (Å), displacements from the relaxed shape (Å), forces (eV/Å, ±0.009) and work on the way back, half of force times distance (eV), distorted molecules. Atoms in the order of the SMILES, hydrogens last

# C[S@@](=O)CCOC(F)(F)F

atom	x (Å)	y (Å)	z (Å)	dx (Å)	dy (Å)	dz (Å)	Fx (eV/Å)	Fy (eV/Å)	Fz (eV/Å)	work (eV)
C1	0.812	2.753	-0.921	0.000	0.000	0.000	-0.024	0.010	0.004	0.000
S2	1.057	0.985	-0.728	0.000	0.000	0.000	-0.036	0.002	-0.002	0.000
O3	2.187	0.804	0.214	0.000	0.000	0.000	0.039	-0.012	0.021	0.000
C4	-0.436	0.718	0.265	0.000	0.000	0.000	0.120	0.534	0.594	0.000
C5	-0.446	-0.692	0.797	0.000	0.000	0.000	0.084	1.358	0.492	0.000
O6	-0.678	-1.426	-0.355	-0.006	0.131	-0.028	0.004	-5.240	-0.071	0.342
C7	-0.611	-2.867	-0.054	0.000	0.000	0.000	-0.138	1.718	-0.627	0.000
F8	-0.856	-3.535	-1.165	0.000	0.000	0.000	0.047	0.537	0.242	0.000
F9	-1.512	-3.235	0.867	0.000	0.000	0.000	0.259	0.529	-0.403	0.000
F10	0.583	-3.240	0.411	0.000	0.000	0.000	-0.390	0.526	-0.253	0.000
H11	-0.109	2.934	-1.474	0.000	0.000	0.000	0.009	-0.002	0.005	0.000
H12	1.662	3.130	-1.483	0.000	0.000	0.000	0.009	0.000	-0.005	0.000
H13	0.779	3.214	0.065	0.000	0.000	0.000	0.003	-0.005	-0.007	0.000
H14	-0.387	1.421	1.098	0.000	0.000	0.000	0.013	0.122	-0.058	0.000
H15	-1.315	0.916	-0.347	0.000	0.000	0.000	-0.003	-0.044	0.008	0.000
H16	0.513	-0.928	1.260	0.000	0.000	0.000	0.049	-0.037	-0.014	0.000
H17	-1.248	-0.823	1.521	0.000	0.000	0.000	-0.045	0.005	0.072	0.000

Sum of the work: 0.342 eV. Energy above the relaxed shape: 0.379 eV

# CSCC(=O)/C=C(\O)Cl

atom	x (Å)	y (Å)	z (Å)	dx (Å)	dy (Å)	dz (Å)	Fx (eV/Å)	Fy (eV/Å)	Fz (eV/Å)	work (eV)
C1	-1.960	1.345	0.469	-0.050	-0.244	-0.214	0.886	14.348	15.919	3.476
S2	-0.702	1.028	1.886	0.001	0.038	0.007	-4.628	-1.283	0.501	0.025
C3	0.610	0.938	0.921	-0.176	-0.106	0.068	8.812	3.660	-1.241	1.012
C4	0.836	0.017	-0.225	0.168	-0.028	0.039	-7.042	5.932	-5.893	0.789
O5	0.163	0.306	-1.511	-0.159	-0.128	-0.120	3.159	0.846	4.036	0.547
C6	0.790	-1.249	-0.072	-0.135	0.096	-0.096	5.643	-7.835	8.784	1.179
C7	1.041	-2.255	-0.890	0.241	-0.010	0.095	-4.212	-1.595	-7.702	0.865
O8	0.536	-1.971	-2.224	0.088	-0.024	-0.015	2.101	-1.100	2.877	-0.084
Cl9	1.192	-3.997	-0.671	0.082	-0.086	0.069	0.306	2.010	0.262	0.065
H10	-2.042	0.770	-0.172	-0.051	-0.148	-0.004	-1.368	-9.729	-10.735	-0.776
H11	-1.635	2.488	0.311	0.009	-0.098	-0.030	-0.835	-2.802	-0.871	-0.147
H12	-2.853	1.572	1.289	0.009	-0.056	0.084	1.456	-1.130	-2.802	0.079
H13	1.575	0.777	1.652	-0.037	-0.017	0.135	-2.116	0.054	-1.441	0.059
H14	0.903	2.040	0.574	-0.022	0.000	0.135	-0.657	-2.102	0.098	-0.014
H15	1.320	-1.666	1.031	0.115	0.001	0.019	-1.865	1.392	-2.414	0.129
H16	0.295	-0.918	-2.180	-0.014	0.033	0.014	0.361	-0.665	0.621	0.009

Sum of the work: 7.214 eV. Energy above the relaxed shape: 7.442 eV